**Bonds broken and formed (calculated, isolated molecules, 298.15 K, bond dissociation enthalpies in kJ/mol, ±2 kJ/mol)**

CS(=O)CC(CC#N)=NO + methane (C) -> CC(CC#N)=NO + dimethyl sulfoxide (CS(C)=O)
Broken: C-C in CS(=O)CC(CC#N)=NO 422, C-H in methane (C) 438
Formed: C-C in CC(CC#N)=NO 422, C-H in dimethyl sulfoxide (CS(C)=O) 425
ΔH = 860 - 847 = 13 kJ/mol